Binding of pairs of molecules (computed, isolated molecules, best geometry found, against the relaxed molecules far apart, ±0.4 kJ/mol):

pair: interaction energy (kJ/mol)
CC(C)C[SiH2]F with NC=O (formamide): -28
O=C(Cl)CCF with NC=O (formamide): -32